Reaction thermochemistry (calculated, gas phase, 298.15 K, ±0.03 eV)

{"reaction": "CC(C)c1ncccc1C1CC1 + ClCl ⇌ CC(C)c1nc(Cl)ccc1C1CC1 + Cl", "type": "chlorination of the aromatic ring", "delta_h_ev": -1.362, "gibbs_energy_of_reaction_ev": -1.343}
{"reaction": "CC(C)c1ncccc1C1CC1 + ClCl ⇌ CC(C)c1ncccc1C1CC1Cl + Cl", "type": "chlorination of a saturated carbon", "delta_h_ev": -1.245, "gibbs_energy_of_reaction_ev": -1.220}
{"reaction": "CC(=O)N1CC(Br)CC1=O + N ⇌ CC(=O)N1CC(N)CC1=O + Br", "type": "exchange of bromine for amino", "delta_h_ev": 0.111, "gibbs_energy_of_reaction_ev": 0.133}
{"reaction": "CC(=O)N1CC(Br)CC1=O + ClCl ⇌ CC(=O)N1CC(Cl)(Br)CC1=O + Cl", "type": "chlorination of a saturated carbon", "delta_h_ev": -1.116, "gibbs_energy_of_reaction_ev": -1.088}
{"reaction": "CSCC=CCC(N)=O + Cl ⇌ CSCCC(Cl)CC(N)=O", "type": "addition of hydrogen chloride to the C=C bond", "delta_h_ev": -0.638, "gibbs_energy_of_reaction_ev": -0.146}
{"reaction": "CSCC=CCC(N)=O + ClCl ⇌ CSC(Cl)C=CCC(N)=O + Cl", "type": "chlorination of a saturated carbon", "delta_h_ev": -1.187, "gibbs_energy_of_reaction_ev": -1.182}
{"reaction": "C=CC1CCC(=O)C(S(C)(=O)=O)C1 + C#N ⇌ C=CC1CCC(O)(C#N)C(S(C)(=O)=O)C1", "type": "addition of hydrogen cyanide to the carbonyl group", "delta_h_ev": -0.614, "gibbs_energy_of_reaction_ev": -0.074}
{"reaction": "C=CC1CCC(=O)C(S(C)(=O)=O)C1 + ClCl ⇌ C=CC1CCC(=O)C(S(C)(=O)=O)C1Cl + Cl", "type": "chlorination of a saturated carbon", "delta_h_ev": -1.141, "gibbs_energy_of_reaction_ev": -1.102}
{"reaction": "N#Cc1ccc(COCC2CO2)cc1 + O ⇌ NC(=O)c1ccc(COCC2CO2)cc1", "type": "addition of water to the C≡N bond", "delta_h_ev": -0.749, "gibbs_energy_of_reaction_ev": -0.254}
{"reaction": "N#Cc1ccc(COCC2CO2)cc1 + ClCl ⇌ N#Cc1ccc(COCC2CO2)cc1Cl + Cl", "type": "chlorination of the aromatic ring", "delta_h_ev": -1.187, "gibbs_energy_of_reaction_ev": -1.154}
{"reaction": "O=C(OCS)C(O)C1CC1 + [H][H] ⇌ CC(C)C(O)C(=O)OCS", "type": "opening of the three-membered ring with hydrogen", "delta_h_ev": -1.660, "gibbs_energy_of_reaction_ev": -1.313}
{"reaction": "O=C(OCS)C(O)C1CC1 + [H][H] ⇌ CCCC(O)C(=O)OCS", "type": "opening of the three-membered ring with hydrogen", "delta_h_ev": -1.569, "gibbs_energy_of_reaction_ev": -1.240}
{"reaction": "CS(=O)(=O)C=C=O + ClCl ⇌ O=C=CS(=O)(=O)CCl + Cl", "type": "chlorination of a saturated carbon", "delta_h_ev": -1.008, "gibbs_energy_of_reaction_ev": -0.983}
{"reaction": "COc1ccc(C(=O)C(=O)S(C)(=O)=O)cc1 + ClCl ⇌ COc1ccc(C(=O)C(=O)S(C)(=O)=O)c(Cl)c1 + Cl", "type": "chlorination of the aromatic ring", "delta_h_ev": -1.136, "gibbs_energy_of_reaction_ev": -1.095}
{"reaction": "COc1ccc(C(=O)C(=O)S(C)(=O)=O)cc1 + C ⇌ COc1ccc(C(C)=O)cc1 + CS(=O)(=O)C=O", "type": "exchange of groups with methane", "delta_h_ev": 0.034, "gibbs_energy_of_reaction_ev": -0.094}
{"reaction": "CCc1c[nH]c(OC)n1 + O[N+](=O)[O-] ⇌ CCc1nc(OC)[nH]c1[N+](=O)[O-] + O", "type": "nitration of the aromatic ring with nitric acid", "delta_h_ev": -1.345, "gibbs_energy_of_reaction_ev": -1.274}
{"reaction": "CCc1c[nH]c(OC)n1 + ClCl ⇌ COc1nc(CCCl)c[nH]1 + Cl", "type": "chlorination of a saturated carbon", "delta_h_ev": -1.274, "gibbs_energy_of_reaction_ev": -1.256}
{"reaction": "C=CC(C=O)OC=COC(F)(F)F + C#N ⇌ C=CC(OC=COC(F)(F)F)C(O)C#N", "type": "addition of hydrogen cyanide to the carbonyl group", "delta_h_ev": -0.625, "gibbs_energy_of_reaction_ev": -0.140}
{"reaction": "C=CC(C=O)OC=COC(F)(F)F + C ⇌ C=C + CC(C=O)OC=COC(F)(F)F", "type": "exchange of groups with methane", "delta_h_ev": 0.134, "gibbs_energy_of_reaction_ev": 0.087}
{"reaction": "N#Cc1ccc(O)o1 + O[N+](=O)[O-] ⇌ N#Cc1cc([N+](=O)[O-])c(O)o1 + O", "type": "nitration of the aromatic ring with nitric acid", "delta_h_ev": -1.318, "gibbs_energy_of_reaction_ev": -1.227}
{"reaction": "N#Cc1ccc(O)o1 + ClCl ⇌ N#Cc1cc(Cl)c(O)o1 + Cl", "type": "chlorination of the aromatic ring", "delta_h_ev": -1.057, "gibbs_energy_of_reaction_ev": -1.034}
{"reaction": "CC(C)(C)CC(O)C(=O)NCN + ClCl ⇌ CC(C)(C)CC(O)C(=O)NC(N)Cl + Cl", "type": "chlorination of a saturated carbon", "delta_h_ev": -1.349, "gibbs_energy_of_reaction_ev": -1.327}
{"reaction": "CC(C)(C)CC(O)C(=O)NCN + O ⇌ CC(C)(C)CC(O)C(=O)O + NCN", "type": "hydrolysis of the C(=O)-N bond", "delta_h_ev": 0.315, "gibbs_energy_of_reaction_ev": 0.270}